**Electron affinities of radicals, calculated (isolated molecules, 298.15 K, machine-learned potential, ±0.5 kcal/mol)**

radical: anion; electron affinity (kcal/mol)
CCC1CCOC[N]1: CCC1CCOC[N-]1; 31.2